## Calculated reaction enthalpies from bond strengths (gas phase, 298.15 K, bond dissociation enthalpies in kcal/mol, from a machine-learned potential, ±0.5 kcal/mol)

CC(=O)C=NCN(C)C + F → CF + CN(C)CN=CC=O: ΔH 21.7 kcal/mol
  broken: C-C in CC(=O)C=NCN(C)C 87.6, F-H in F 136.3
  formed: C-F in CF 110.3, C-H in CN(C)CN=CC=O 91.9

CC(=O)c1cnns1 + F → CC(=O)c1snnc1F + [H][H]: ΔH 22.0 kcal/mol
  broken: C-H in CC(=O)c1cnns1 116.1, F-H in F 136.3
  formed: C-F in CC(=O)c1snnc1F 126.3, H-H in [H][H] 104.1

CN=C(CCC#N)OC + S → CN=C(S)CCC#N + CO: ΔH 3.5 kcal/mol
  broken: C-O in CN=C(CCC#N)OC 94.2, S-H in S 90.9
  formed: C-S in CN=C(S)CCC#N 76.9, O-H in CO 104.7

O=CCOCBr + Cl → O=CCl + COCBr: ΔH 1.4 kcal/mol
  broken: C-C in O=CCOCBr 79.7, Cl-H in Cl 103.0
  formed: C-Cl in O=CCl 82.9, C-H in COCBr 98.4